## Conformers (calculated, gas phase, atoms numbered as in the SMILES, hydrogens last, machine-learned potential, ±0.4 kJ/mol)

### COc1cc2ccccc2cc1O

conformer  shape                                 relative energy (kJ/mol)
1          C1-O2-C3-C4 0°; C11-C12-O13-H23 180°  0.00
2          C1-O2-C3-C4 -1°; C11-C12-O13-H23 0°   17.37

### FC(F)[C@@H]1C=CCC[C@H]1c1ccco1

conformer  shape                                   relative energy (kJ/mol)
1          F1-C2-C4-C5 59°; C8-C9-C10-C11 -118°    0.00
2          F1-C2-C4-C5 -59°; C8-C9-C10-C11 25°     3.66
3          F1-C2-C4-C5 -175°; C8-C9-C10-C11 -110°  6.97
4          F1-C2-C4-C5 71°; C8-C9-C10-C11 -110°    7.78
5          F1-C2-C4-C5 -58°; C8-C9-C10-C11 61°     10.51

### CP(C)CC(=O)/C=C/C(F)(F)F

conformer  shape                                                                   relative energy (kJ/mol)
1          C1-P2-C4-C5 43°; P2-C4-C5-O6 84°; C4-C5-C7-C8 -179°; C7-C8-C9-F10 121°  0.00
2          C1-P2-C4-C5 72°; P2-C4-C5-O6 -103°; C4-C5-C7-C8 -179°; C7-C8-C9-F10 0°  0.79
3          C1-P2-C4-C5 167°; P2-C4-C5-O6 -98°; C4-C5-C7-C8 -8°; C7-C8-C9-F10 0°    2.10
4          C1-P2-C4-C5 44°; P2-C4-C5-O6 81°; C4-C5-C7-C8 -2°; C7-C8-C9-F10 -118°   2.25

### CP(C)CC(=O)/C=C\C(F)(F)F

conformer  shape                                                                      relative energy (kJ/mol)
1          C1-P2-C4-C5 78°; P2-C4-C5-O6 -91°; C4-C5-C7-C8 67°; C7-C8-C9-F10 22°       0.00
2          C1-P2-C4-C5 -74°; P2-C4-C5-O6 96°; C4-C5-C7-C8 -146°; C7-C8-C9-F10 -83°    1.74
3          C1-P2-C4-C5 -75°; P2-C4-C5-O6 100°; C4-C5-C7-C8 -155°; C7-C8-C9-F10 46°    2.00
4          C1-P2-C4-C5 174°; P2-C4-C5-O6 -101°; C4-C5-C7-C8 -138°; C7-C8-C9-F10 156°  2.15

### Cc1ncc(N(C)C)c(N(O)C(=O)O)c1C

conformer  shape                                                                                                                                   relative energy (kJ/mol)
1          C4-C5-N6-C7 98°; C5-C9-N10-O11 -42°; C9-N10-O11-H27 48°; C9-N10-C12-O13 20°; N10-C12-O14-H28 4°; hydrogen bond O14-H···O11 1.91 Å       0.00
2          C4-C5-N6-C7 -26°; C5-C9-N10-O11 -49°; C9-N10-O11-H27 55°; C9-N10-C12-O13 13°; N10-C12-O14-H28 -177°                                     8.64
3          C4-C5-N6-C7 108°; C5-C9-N10-O11 140°; C9-N10-O11-H27 145°; C9-N10-C12-O13 -145°; N10-C12-O14-H28 21°; hydrogen bond O11-H···O13 1.89 Å  9.09

### C[C@@H]([P@@](C)CS(C)(=O)=O)[P@@](C)c1ccc(CN)c(S(=O)(=O)CCl)n1

conformer  shape                                                                                                                            relative energy (kJ/mol)
1          C1-C2-P3-C4 -174°; C2-P3-C5-S6 -52°; P3-C5-S6-C7 -78°; C1-C2-P10-C11 58°; C2-P10-C12-C13 153°                                    0.00
2          C1-C2-P3-C4 -171°; C2-P3-C5-S6 -60°; P3-C5-S6-C7 173°; C1-C2-P10-C11 56°; C2-P10-C12-C13 150°; hydrogen bond N17-H···O21 2.21 Å  1.63
3          C1-C2-P3-C4 73°; C2-P3-C5-S6 85°; P3-C5-S6-C7 78°; C1-C2-P10-C11 52°; C2-P10-C12-C13 138°                                        2.23
4          C1-C2-P3-C4 86°; C2-P3-C5-S6 171°; P3-C5-S6-C7 -65°; C1-C2-P10-C11 -34°; C2-P10-C12-C13 78°                                      12.03
5          C1-C2-P3-C4 -48°; C2-P3-C5-S6 114°; P3-C5-S6-C7 73°; C1-C2-P10-C11 -178°; C2-P10-C12-C13 -148°                                   17.25